## Computed dissociation curves (isolated molecules, molecules kept rigid in the shapes that they have in contact, zero with the same shapes far apart, machine-learned potential, ±0.4 kJ/mol)

### CO and [SiH4], O···Si

distance (Å): energy (kJ/mol)
2.62: -4
2.82: -9
3.02: -10
3.22: -10
3.42: -8
3.72: -6
4.02: -4
4.52: -2
5.02: -1
6.02: 0
7.02: 0
9.02: 0

### C=C(C)C1=CC1 and CCl, C···Cl

3.32: -5
3.52: -11
3.72: -12
3.92: -12
4.12: -10
4.42: -8
4.72: -6
5.22: -3
5.72: -2
6.72: -1
7.72: 0
9.72: 0